Electron affinities of radicals (computed, isolated molecules, 298.15 K, ±0.6 kcal/mol)

radical	anion	electron affinity (kcal/mol)
O=C([N]C1CCC(C=Cc2cccnn2)S1)c1ccccc1	O=C([N-]C1CCC(C=Cc2cccnn2)S1)c1ccccc1	74.6
CC(C)c1cccnc1-c1ccc([NH])cc1	CC(C)c1cccnc1-c1ccc([NH-])cc1	44.2
C=CC([N]C(C)=O)OCC=COC	C=CC([N-]C(C)=O)OCC=COC	69.5
[CH2]C(=O)NC(C=C)OCC=COC	C=CC(NC([CH2-])=O)OCC=COC	42.1
[CH2]C(=O)c1cocc1OC	[CH2-]C(=O)c1cocc1OC	46.5
C[N]c1ccccc1N(C)S(=O)(=O)c1cc[nH]c1F	C[N-]c1ccccc1N(C)S(=O)(=O)c1cc[nH]c1F	49.6
CNc1ccccc1N(C)S(=O)(=O)C1=C(F)[N]C=C1	CNc1ccccc1N(C)S(=O)(=O)c1cc[n-]c1F	76.5
c1nc2c3c(oc2nc1OC1CCC[N]CN1)CCCO3	c1nc2c3c(oc2nc1OC1CCC[N-]CN1)CCCO3	28.1
COC([O])C=CCF	COC([O-])C=CCF	62.8
COC(=O)[CH]C#CCC(C)C	COC(=O)[CH-]C#CCC(C)C	42.7